Electron affinities of radicals, computed (isolated molecules, 298.15 K, from a machine-learned potential, ±0.5 kcal/mol)

{"radical": "CO[CH]S(=O)(=O)NCC(C)(C)C", "anion": "CO[CH-]S(=O)(=O)NCC(C)(C)C", "electron_affinity_kcal_per_mol": 41.8}
{"radical": "CC(CC[N+](=O)[O-])O[O]", "anion": "CC(CC[N+](=O)[O-])O[O-]", "electron_affinity_kcal_per_mol": 43.0}
{"radical": "[CH2]C(=O)OCCc1cccc(-c2ccccc2)c1", "anion": "[CH2-]C(=O)OCCc1cccc(-c2ccccc2)c1", "electron_affinity_kcal_per_mol": 46.3}
{"radical": "C#C[CH]C(=O)c1cccc(Cc2ccccc2)c1", "anion": "C#C[CH-]C(=O)c1cccc(Cc2ccccc2)c1", "electron_affinity_kcal_per_mol": 52.6}
{"radical": "C[Si](C)(C)[CH]C(=O)OCBr", "anion": "C[Si](C)(C)[CH-]C(=O)OCBr", "electron_affinity_kcal_per_mol": 61.4}
{"radical": "CC([O])(O)C1CO1", "anion": "CC([O-])(O)C1CO1", "electron_affinity_kcal_per_mol": 62.0}
{"radical": "COCS(=O)(=O)[N]CC(C)(C)C", "anion": "COCS(=O)(=O)[N-]CC(C)(C)C", "electron_affinity_kcal_per_mol": 72.3}
{"radical": "[C]#Cc1ccc(C(C)(C)C)nc1", "anion": "[C-]#Cc1ccc(C(C)(C)C)nc1", "electron_affinity_kcal_per_mol": 77.1}